Calculated electron affinities of radicals (gas phase, 298.15 K, from a machine-learned potential, ±0.5 kcal/mol)

{"radical": "[CH2]C(=O)OC1C(=O)NC1CN", "anion": "[CH2-]C(=O)OC1C(=O)NC1CN", "electron_affinity_kcal_per_mol": 54.4}
{"radical": "CC(=O)O[C]1C(=O)NC1CN", "anion": "CC(=O)O[C-]1C(=O)NC1CN", "electron_affinity_kcal_per_mol": 44.7}
{"radical": "CC(=O)OC1C(=O)[N]C1CN", "anion": "CC(=O)OC1C(=O)[N-]C1CN", "electron_affinity_kcal_per_mol": 74.7}
{"radical": "CC(=O)OC1C(=O)NC1C[NH]", "anion": "CC(=O)OC1C(=O)NC1C[NH-]", "electron_affinity_kcal_per_mol": 33.5}
{"radical": "N#C[N]Nc1cnno1", "anion": "N#C[N-]Nc1cnno1", "electron_affinity_kcal_per_mol": 65.4}
{"radical": "N#CN[N]c1cnno1", "anion": "N#CN[N-]c1cnno1", "electron_affinity_kcal_per_mol": 64.9}
{"radical": "CCc1cc(C)ccc1C([NH])=O", "anion": "CCc1cc(C)ccc1C([NH-])=O", "electron_affinity_kcal_per_mol": 68.8}
{"radical": "[CH2]C(=O)NC1CCC(S(C)(=O)=O)C(N)C1", "anion": "[CH2-]C(=O)NC1CCC(S(C)(=O)=O)C(N)C1", "electron_affinity_kcal_per_mol": 43.0}
{"radical": "CC(=O)[N]C1CCC(S(C)(=O)=O)C(N)C1", "anion": "CC(=O)[N-]C1CCC(S(C)(=O)=O)C(N)C1", "electron_affinity_kcal_per_mol": 72.4}
{"radical": "CC(=O)NC1CC[C](S(C)(=O)=O)C(N)C1", "anion": "CC(=O)NC1CC[C-](S(C)(=O)=O)C(N)C1", "electron_affinity_kcal_per_mol": 52.9}
{"radical": "[CH2]S(=O)(=O)C1CCC(NC(C)=O)CC1N", "anion": "[CH2-]S(=O)(=O)C1CCC(NC(C)=O)CC1N", "electron_affinity_kcal_per_mol": 60.7}
{"radical": "CC(=O)NC1CCC(S(C)(=O)=O)C([NH])C1", "anion": "CC(=O)NC1CCC(S(C)(=O)=O)C([NH-])C1", "electron_affinity_kcal_per_mol": 50.6}
{"radical": "[O]N1CCCC1", "anion": "[O-]N1CCCC1", "electron_affinity_kcal_per_mol": 10.7}
{"radical": "[C]#Cc1cc(CC)cc(OC)n1", "anion": "[C-]#Cc1cc(CC)cc(OC)n1", "electron_affinity_kcal_per_mol": 76.2}
{"radical": "[CH2]C(=O)Nc1ccc(Oc2ccccc2)cc1", "anion": "[CH2-]C(=O)Nc1ccc(Oc2ccccc2)cc1", "electron_affinity_kcal_per_mol": 47.5}
{"radical": "CC(=O)[N]c1ccc(Oc2ccccc2)cc1", "anion": "CC(=O)[N-]c1ccc(Oc2ccccc2)cc1", "electron_affinity_kcal_per_mol": 63.1}